Distorted molecules, computed positions (Å) and forces (eV/Å, ±0.009). Atoms in the order of the SMILES, hydrogens last

**COCC[C@@H](Br)[N+](=O)[O-]**

Energy above the relaxed shape: 1.707 eV

atom x y z Fx Fy Fz
C1 -0.144 -1.040 2.390 4.579 7.791 -3.071
O2 -0.571 -0.642 1.050 -0.914 -0.588 0.964
C3 -0.149 0.619 0.620 -0.173 1.641 3.525
C4 -0.766 0.916 -0.688 5.832 0.119 -1.419
C5 -0.306 -0.184 -1.692 1.010 3.719 -0.190
Br6 -1.015 0.242 -3.408 -0.206 -0.284 -0.377
N7 1.254 -0.162 -1.854 1.800 1.066 0.817
O8 1.734 -1.309 -1.775 -0.264 2.090 -0.380
O9 1.954 0.960 -1.932 -2.952 -4.048 0.142
H10 -0.343 -0.256 3.146 -0.448 -0.784 -0.308
H11 -0.394 -1.944 2.507 -2.717 -6.537 1.379
H12 0.982 -1.079 2.259 -0.846 0.109 0.694
H13 -0.472 1.487 1.379 0.329 -1.716 -1.268
H14 0.941 0.681 0.678 0.159 -0.049 -0.554
H15 -1.752 0.926 -0.612 -4.349 0.024 0.095
H16 -0.349 1.916 -0.980 -0.623 -0.917 -0.196
H17 -0.554 -1.133 -1.347 -0.215 -1.635 0.149

**OB(O)[C@H]1CC[C@@H](Br)CC1**

Energy above the relaxed shape: 3.389 eV

atom x y z Fx Fy Fz
O1 -0.698 -3.184 0.909 -0.515 -0.058 -3.839
B2 -0.397 -2.196 -0.002 -2.948 -2.724 -4.625
O3 -0.898 -2.489 -1.396 -0.566 -3.473 3.404
C4 0.139 -0.788 0.091 1.938 -2.076 6.399
C5 0.687 -0.243 -1.075 0.561 3.621 -5.412
C6 1.192 1.182 -0.777 -0.403 2.228 -5.511
C7 0.241 2.112 -0.108 -0.057 1.453 0.188
Br8 -1.155 2.752 -1.311 -0.704 -0.383 -0.263
C9 -0.251 1.415 1.120 -5.102 3.638 0.168
C10 -0.888 0.102 0.791 2.645 -0.586 3.280
H11 -0.409 -2.849 1.684 1.274 1.017 4.384
H12 -1.359 -3.473 -1.328 1.765 3.800 -0.329
H13 1.085 -0.879 0.901 -2.013 0.236 -1.613
H14 -0.177 -0.018 -1.907 2.035 -1.095 1.699
H15 1.567 -0.789 -1.542 -1.453 0.318 0.483
H16 1.623 1.775 -1.802 -1.293 -1.833 2.398
H17 1.997 1.256 -0.182 3.173 -0.593 2.306
H18 0.620 3.139 0.095 0.530 -1.172 0.193
H19 0.472 1.403 1.864 1.718 -0.596 1.116
H20 -1.113 2.153 1.677 2.042 -1.859 -1.548
H21 -1.221 -0.240 1.801 0.223 -0.612 -0.916
H22 -1.701 0.129 0.197 -2.850 0.750 -1.963

**C=C[C@@H](CO)OC(=O)CCC#N**

Energy above the relaxed shape: 9.301 eV

atom x y z Fx Fy Fz
C1 2.467 -0.472 -2.342 0.095 -5.831 0.093
C2 1.378 -0.880 -1.611 1.830 -1.049 -0.022
C3 0.115 0.044 -1.304 3.533 0.030 -1.563
C4 -1.165 -0.644 -1.642 7.772 -5.893 0.813
O5 -1.124 -1.906 -0.890 2.470 0.016 -7.090
O6 0.263 0.195 0.005 -0.319 2.555 6.134
C7 -0.304 1.654 0.583 6.232 -16.375 9.723
O8 -0.742 2.254 -0.148 -7.470 12.898 -13.054
C9 -0.490 1.533 2.026 9.622 3.989 -5.596
C10 -0.242 0.485 2.781 2.428 -13.248 -8.566
C11 -1.282 -0.758 2.451 0.769 1.265 -0.862
N12 -1.963 -1.515 1.875 0.620 0.751 1.077
H13 3.257 -1.320 -2.866 -2.015 2.569 2.244
H14 2.245 0.272 -2.961 -0.071 3.639 -2.424
H15 1.577 -1.906 -1.083 -1.365 2.106 -0.711
H16 0.287 1.091 -1.702 -0.460 -1.281 -0.934
H17 -1.010 -0.807 -2.638 -0.975 -0.940 -2.759
H18 -1.851 -0.116 -1.341 -7.629 5.263 2.376
H19 -1.513 -1.842 -0.112 -2.834 0.884 5.457
H20 -1.194 2.093 2.235 -6.777 5.408 2.352
H21 0.574 2.130 2.177 -2.318 -0.212 0.504
H22 -0.346 0.577 3.650 -1.401 1.972 12.882
H23 0.762 -0.103 2.636 -1.737 1.483 -0.075

**COCC[C@@H](O)Br**

Energy above the relaxed shape: 0.255 eV

atom x y z Fx Fy Fz
C1 -0.930 -1.307 1.686 -1.933 0.876 -0.082
O2 -0.589 -0.843 0.384 -0.069 -0.641 0.698
C3 0.719 -0.363 0.397 0.751 2.450 -0.340
C4 1.044 0.242 -0.960 -1.310 0.395 -0.748
C5 0.030 1.290 -1.447 -1.420 -0.035 0.056
O6 -1.308 0.838 -1.593 1.578 -0.555 1.298
Br7 0.067 2.887 -0.159 0.050 -0.458 -0.333
H8 -0.295 -2.097 2.020 0.603 -0.511 0.123
H9 -0.939 -0.474 2.427 0.222 -0.470 -0.531
H10 -1.970 -1.680 1.606 0.655 0.112 0.119
H11 1.459 -1.107 0.606 0.288 -0.810 0.384
H12 0.815 0.472 1.137 -0.074 -0.718 -0.218
H13 2.007 0.727 -1.028 0.360 -0.169 0.385
H14 0.984 -0.530 -1.723 0.176 -0.247 -0.107
H15 0.309 1.760 -2.395 0.038 -0.161 0.380
H16 -1.432 0.189 -0.838 0.085 0.944 -1.085